Conformers of O=C(/C=C/OC(F)(F)F)CCO, calculated (isolated molecules, atoms numbered as in the SMILES, hydrogens last, machine-learned potential, ±0.004 eV):

| conformer | shape | energy above the lowest (eV) |
| --- | --- | --- |
| 1 | O1-C2-C3-C4 0°; C3-C4-O5-C6 -180°; C4-O5-C6-F7 -61°; O1-C2-C10-C11 -4°; C2-C10-C11-O12 64°; hydrogen bond O12-H···O1 2.17 Å | 0.000 |
| 2 | O1-C2-C3-C4 178°; C3-C4-O5-C6 178°; C4-O5-C6-F7 -61°; O1-C2-C10-C11 4°; C2-C10-C11-O12 -64°; hydrogen bond O12-H···O1 2.15 Å | 0.021 |
| 3 | O1-C2-C3-C4 0°; C3-C4-O5-C6 0°; C4-O5-C6-F7 180°; O1-C2-C10-C11 4°; C2-C10-C11-O12 -64°; hydrogen bond O12-H···O1 2.17 Å | 0.040 |
| 4 | O1-C2-C3-C4 -179°; C3-C4-O5-C6 2°; C4-O5-C6-F7 179°; O1-C2-C10-C11 -3°; C2-C10-C11-O12 64°; hydrogen bond O12-H···O1 2.16 Å | 0.071 |